Conformers (calculated, isolated molecules, atoms numbered as in the SMILES, hydrogens last, machine-learned potential, ±0.004 eV):

**C=C[C@@]1([C@H](O)C2OCCCO2)C[C@@](C)(CN)C[C@@H]1N**

{"conformer": "1", "shape": "C1-C2-C3-C4 117°; C2-C3-C4-O5 -158°; C3-C4-O5-H24 64°; C3-C4-C6-O7 -44°; C12-C13-C15-N16 -60°; C4 on C6 equatorial; hydrogen bond O5-H···N19 1.99 Å", "delta_e_ev": 0.000}
{"conformer": "2", "shape": "C1-C2-C3-C4 127°; C2-C3-C4-O5 84°; C3-C4-O5-H24 -168°; C3-C4-C6-O7 -66°; C12-C13-C15-N16 -179°; C4 on C6 equatorial; hydrogen bond O5-H···O11 2.04 Å", "delta_e_ev": 0.016}
{"conformer": "3", "shape": "C1-C2-C3-C4 -99°; C2-C3-C4-O5 62°; C3-C4-O5-H24 -79°; C3-C4-C6-O7 -169°; C12-C13-C15-N16 180°; C4 on C6 equatorial", "delta_e_ev": 0.042}
{"conformer": "4", "shape": "C1-C2-C3-C4 117°; C2-C3-C4-O5 61°; C3-C4-O5-H24 -175°; C3-C4-C6-O7 -65°; C12-C13-C15-N16 -65°; hydrogen bond O5-H···O11 2.19 Å; hydrogen bond N19-H···O7 2.27 Å", "delta_e_ev": 0.064}
{"conformer": "5", "shape": "C1-C2-C3-C4 125°; C2-C3-C4-O5 63°; C3-C4-O5-H24 -174°; C3-C4-C6-O7 -66°; C12-C13-C15-N16 66°; hydrogen bond O5-H···O11 2.18 Å; hydrogen bond N19-H···O7 2.24 Å", "delta_e_ev": 0.104}

**O=[N+]([O-])c1ccccc1S(=O)(=O)Nc1ccncn1**

{"conformer": "1", "shape": "O1-N2-C4-C5 131°; C8-C9-S10-O11 141°; C9-S10-N13-C14 67°; S10-N13-C14-C15 40°; hydrogen bond N13-H···O1 2.14 Å", "delta_e_ev": 0.000}
{"conformer": "2", "shape": "O1-N2-C4-C5 -129°; C8-C9-S10-O11 -8°; C9-S10-N13-C14 -56°; S10-N13-C14-C15 171°; hydrogen bond N13-H···O1 2.28 Å", "delta_e_ev": 0.078}
{"conformer": "3", "shape": "O1-N2-C4-C5 26°; C8-C9-S10-O11 110°; C9-S10-N13-C14 55°; S10-N13-C14-C15 36°; hydrogen bond N13-H···O3 2.14 Å", "delta_e_ev": 0.104}
{"conformer": "4", "shape": "O1-N2-C4-C5 18°; C8-C9-S10-O11 114°; C9-S10-N13-C14 57°; S10-N13-C14-C15 40°; hydrogen bond N13-H···O3 2.09 Å", "delta_e_ev": 0.107}